Conformers (computed, gas phase, atoms numbered as in the SMILES, hydrogens last, ±0.004 eV)

C#CC1=CCC[C@@H]1B(O)O

conformer  shape                                                   relative energy (eV)
1          C6-C7-B8-O9 -159°; C7-B8-O9-H18 4°; C7-B8-O10-H19 178°  0.000
2          C6-C7-B8-O9 80°; C7-B8-O9-H18 -178°; C7-B8-O10-H19 -5°  0.051
3          C6-C7-B8-O9 -157°; C7-B8-O9-H18 4°; C7-B8-O10-H19 -1°   0.128

CC(=O)Nc1cccc(C#C/C=N/O)c1CC(=O)[C@@H]1CCNCS1

conformer  shape                                                                                                                                                                                         relative energy (eV)
1          C1-C2-N4-C5 -176°; C2-N4-C5-C6 22°; C12-N13-O14-H33 178°; C9-C15-C16-C17 112°; C15-C16-C17-O18 80°; C17 on C19 equatorial; hydrogen bond N4-H···O18 1.87 Å; hydrogen bond N22-H···N13 2.23 Å  0.000
2          C1-C2-N4-C5 -180°; C2-N4-C5-C6 -24°; C12-N13-O14-H33 -179°; C9-C15-C16-C17 -102°; C15-C16-C17-O18 -92°; hydrogen bond N4-H···O18 2.01 Å                                                       0.137
3          C1-C2-N4-C5 179°; C2-N4-C5-C6 -22°; C12-N13-O14-H33 -179°; C9-C15-C16-C17 -103°; C15-C16-C17-O18 -85°; C17 on C19 axial; hydrogen bond N4-H···O18 1.95 Å                                      0.174
4          C1-C2-N4-C5 179°; C2-N4-C5-C6 -22°; C12-N13-O14-H33 -180°; C9-C15-C16-C17 -103°; C15-C16-C17-O18 -91°; hydrogen bond N4-H···O18 1.98 Å                                                        0.197
5          C1-C2-N4-C5 -176°; C2-N4-C5-C6 16°; C12-N13-O14-H33 179°; C9-C15-C16-C17 112°; C15-C16-C17-O18 89°; hydrogen bond N4-H···O18 1.91 Å                                                           0.262

CC(=O)OCC(=O)O[C@@H](C)Cc1ccccc1

conformer  shape                                                                                       relative energy (eV)
1          C1-C2-O4-C5 -177°; C2-O4-C5-C6 70°; O4-C5-C6-O7 10°; C5-C6-O8-C9 179°; C6-O8-C9-C10 157°    0.000
2          C1-C2-O4-C5 175°; C2-O4-C5-C6 -70°; O4-C5-C6-O7 -10°; C5-C6-O8-C9 179°; C6-O8-C9-C10 86°    0.011
3          C1-C2-O4-C5 180°; C2-O4-C5-C6 66°; O4-C5-C6-O7 -164°; C5-C6-O8-C9 -175°; C6-O8-C9-C10 81°   0.023
4          C1-C2-O4-C5 -173°; C2-O4-C5-C6 71°; O4-C5-C6-O7 8°; C5-C6-O8-C9 -179°; C6-O8-C9-C10 83°     0.027
5          C1-C2-O4-C5 -178°; C2-O4-C5-C6 68°; O4-C5-C6-O7 -168°; C5-C6-O8-C9 -176°; C6-O8-C9-C10 81°  0.050